**Vibrations of CO[C@H]1CCC[C@H]2CC[C@@H](O[C@@H]3C[C@H](C)[C@H](NO)C3)CC[C@H]21, C18H33NO3 (calculated, isolated molecules, harmonic)**

Harmonic vibrations (cm^-1): 20, 26, 35, 54, 71, 85, 107, 132, 139, 152, 161, 183, 216, 227, 247, 262, 280, 290, 298, 304, 315, 323, 345, 367, 372, 386, 421, 440, 454, 467, 473, 500, 538, 542, 562, 597, 651, 671, 694, 766, 776, 803, 819, 858, 865, 872, 880, 907, 911, 923, 926, 935, 966, 969, 980, 990, 996, 1007, 1019, 1039, 1050, 1061, 1067, 1083, 1087, 1098, 1107, 1124, 1135, 1143, 1151, 1155, 1162, 1172, 1184, 1196, 1202, 1210, 1216, 1223, 1230, 1244, 1252, 1261, 1276, 1281, 1289, 1292, 1311, 1317, 1328, 1338, 1347, 1349, 1358, 1364, 1369, 1372, 1376, 1380, 1387, 1388, 1390, 1395, 1402, 1404, 1405, 1410, 1414, 1421, 1429, 1479, 1480, 1483, 1487, 1490, 1490, 1494, 1496, 1498, 1502, 1502, 1504, 1507, 1507, 1520, 2942, 2982, 2986, 2992, 2997, 3008, 3016, 3019, 3022, 3029, 3031, 3034, 3040, 3041, 3045, 3049, 3050, 3058, 3062, 3068, 3072, 3074, 3077, 3083, 3088, 3099, 3101, 3114, 3121, 3122, 3133, 3466, 3835
Zero-point energy: 1319 kJ/mol
Entropy at 298.15 K (vibrations below 60 cm^-1 counted as 60): 640.6 J/(mol K)
Rotational constants (GHz): 0.684, 0.110, 0.108